Spring of single atoms of Mg and O, Mg12O13, calculated

Start (Å):
O (2.89, -0.05, -0.08); Mg (2.25, 1.67, 0.46); O (0.71, 2.77, 0.76); Mg (-0.91, 2.69, 1.07); O (-2.43, 1.45, 1.49); Mg (-2.75, -0.22, 1.89); O (-1.97, -1.85, 2.28); Mg (-0.58, -2.83, 2.73); O (1.12, -2.49, 3.04); Mg (2.46, -1.31, 3.46); O (2.73, 0.55, 3.72); Mg (1.93, 2.07, 4.16); O (0.24, 2.73, 4.56); Mg (-1.40, 2.44, 4.97); O (-2.60, 1.02, 5.42); Mg (-2.71, -0.72, 5.73); O (-1.66, -2.19, 6.10); Mg (-0.01, -2.84, 6.48); O (1.67, -2.27, 6.85); Mg (2.65, -0.74, 7.15); O (2.58, 0.94, 7.53); Mg (1.48, 2.32, 7.93); O (-0.26, 2.72, 8.18); Mg (-1.88, 2.15, 8.67); O (-2.86, 0.63, 9.12)

Relaxed: Mg12O13
Energy released: 1741 kJ/mol, ±2%

---

Stick-man of single atoms of S and Zn, Zn9S10

Start (Å):
S 2.16 -0.07 -0.03
Zn 1.12 1.91 -0.08
S -1.12 1.90 -0.00
Zn -2.31 -0.06 0.01
S -1.09 -1.97 0.11
Zn 1.14 -1.89 0.04
S 0.01 -4.54 0.10
Zn 0.06 -6.77 0.03
S -0.04 -9.00 -0.05
Zn -5.11 -2.06 0.01
S -3.25 -3.04 -0.08
Zn 3.09 -3.72 0.05
S 5.20 -3.35 0.01
Zn -3.85 -14.80 -0.01
S -2.67 -13.29 -0.06
Zn -1.52 -11.52 0.09
S 1.77 -11.52 -0.12
Zn 2.69 -13.21 -0.02
S 3.65 -14.90 -0.01

Relaxed: Zn9S10
Energy released: 362 kcal/mol, ±2%

Relaxed positions (Å):
S 0.81 -2.81 -0.30
Zn -0.92 -2.16 0.80
S -2.85 -1.86 1.67
Zn -3.27 -3.93 1.17
S -2.73 -6.08 1.04
Zn 0.05 -4.97 -0.22
S 1.45 -5.95 1.28
Zn 2.55 -7.28 -0.14
S 4.31 -8.57 -0.35
Zn -4.82 -4.00 -1.06
S -1.92 -5.90 -0.91
Zn 2.32 -3.83 1.27
S 3.89 -2.70 2.23
Zn -2.48 -8.67 1.86
S 1.02 -7.32 -2.09
Zn 3.27 -9.16 -2.11
S 1.57 -8.87 -3.43
Zn -0.79 -8.07 -0.91
S -1.53 -9.77 0.18

Heated to 2200 K, 1.5 ps at each temperature: Zn8S10 and Zn